Geometry and vibrations of CC(C)(C)C[C@H](N)O, C6H15NO, computed (isolated molecules, Å, at the energy minimum)

Vibrational wavenumbers, cm⁻¹: 58, 126, 189, 245, 258, 276, 298, 302, 333, 337, 358, 384, 412, 475, 506, 537, 772, 843, 887, 934, 949, 955, 963, 981, 1025, 1051, 1059, 1137, 1176, 1200, 1251, 1289, 1296, 1355, 1373, 1400, 1400, 1428, 1431, 1451, 1478, 1487, 1494, 1499, 1512, 1518, 1531, 1663, 2987, 3020, 3023, 3027, 3067, 3090, 3096, 3097, 3100, 3104, 3112, 3138, 3496, 3589, 3814
Zero-point energy: 132.4 kcal/mol
Entropy at 298.15 K (vibrations below 60 cm^-1 counted as 60): 400.4 J/(mol K)
Rotational constants (GHz): 3.118, 1.250, 1.140

23
C6H15NO
H -2.999 1.048 -0.779
C -1.524 0.834 0.482
H -1.045 1.552 1.145
H -2.333 -1.019 0.699
H 0.067 -1.738 1.097
O -2.611 1.576 -0.076
C 0.678 -1.642 0.203
H -0.389 1.315 -1.220
H 1.858 0.916 -1.779
H 2.657 -0.578 -1.275
H 2.461 0.284 1.063
H 1.490 1.691 0.625
H -1.088 -0.293 -1.280
H 0.234 -2.246 -0.591
C -0.567 0.417 -0.624
C 1.688 -0.118 -1.474
N -1.942 -0.288 1.281
H 0.887 0.530 1.819
H 1.229 -0.647 -2.311
C 1.442 0.632 0.886
H 1.669 -2.047 0.413
H -2.660 0.004 1.931
C 0.797 -0.182 -0.233